# Computed geometry (gas phase, Å, at the energy minimum)

20
C9H8O3
C 0.521 -3.493 2.006
C 0.072 0.004 1.759
O 0.564 -2.216 2.468
C -0.218 -2.169 0.376
H -1.773 2.077 -0.018
H 1.223 2.105 -0.829
O -1.263 1.872 -2.720
H 0.277 3.569 -0.690
C 0.052 -3.525 0.735
C -0.724 1.812 0.039
H 0.395 0.295 2.751
C -0.329 0.919 0.905
O 0.661 2.923 -3.183
H -0.087 -4.403 0.130
C 0.109 -1.415 1.461
C -0.239 2.375 -2.342
C 0.212 2.501 -0.911
H 0.849 -4.251 2.692
H -0.605 -1.796 -0.556
H 0.303 2.814 -4.073

Structure: O=C(O)CC=C=Cc1ccco1

22
C10H9NO2
H 0.004 -2.470 -2.524
O -0.517 4.117 -1.598
H -0.490 4.108 -2.563
C 0.168 -0.459 1.664
C 0.168 2.930 0.318
C 0.633 0.706 1.277
H 0.488 -0.528 -1.071
H -0.764 -2.930 2.261
H 2.145 1.994 0.713
C 0.117 -1.450 -0.644
O 0.705 2.271 -1.947
C -0.578 -2.783 1.205
C 0.176 3.036 -1.187
C -0.156 -2.539 -1.456
C 1.076 1.839 0.804
H -0.032 -0.635 2.715
C -0.096 -1.566 0.731
H -1.197 -4.765 0.657
H 0.452 3.901 0.726
N -0.619 -3.713 -1.010
H -0.861 2.747 0.627
C -0.821 -3.813 0.304

Structure: O=C(O)CC=C=Cc1ccncc1

12
C5H4F2O
H -0.800 -1.842 0.769
C -1.088 -0.125 -0.524
C -0.155 0.583 0.050
H -1.669 0.265 -1.350
C 0.822 1.262 0.604
O 3.130 1.761 0.541
C -1.418 -1.506 -0.060
F -2.720 -1.560 0.320
H 2.320 0.470 -0.783
F -1.276 -2.379 -1.090
C 2.198 1.151 0.075
H 0.657 1.920 1.447

Structure: O=CC=C=CC(F)F

11
C5H4O2
H -1.024 -1.431 1.529
C -0.614 0.672 1.069
C 1.223 0.039 -0.688
O -2.188 -0.185 2.609
C 0.834 -0.172 -2.100
H 2.267 -0.085 -0.429
C 0.326 0.380 0.204
H -0.237 -0.037 -2.319
H -0.886 1.695 1.295
C -1.329 -0.405 1.790
O 1.628 -0.471 -2.959

Structure: O=CC=C=CC=O

13
C5H6O2
H 2.408 -1.298 0.303
H -1.507 -0.873 1.093
H 0.625 -1.044 -2.259
O -2.295 1.768 0.765
H -0.815 1.393 2.063
C -0.852 -0.163 0.602
C 0.859 -0.980 -1.204
O 3.072 -1.738 -1.551
H -0.237 1.881 0.466
C 2.217 -1.368 -0.780
C -0.984 1.285 0.993
H -2.471 1.715 -0.176
C -0.022 -0.578 -0.316

Structure: O=CC=C=CCO

10
C4H4O2
C -0.157 1.615 0.414
C 0.202 0.356 0.377
O -0.168 -3.077 -0.372
H 1.451 -1.308 0.706
H -0.690 2.027 1.258
C -0.422 -1.899 -0.269
C 0.512 -0.921 0.326
H -1.379 -1.480 -0.620
H 0.563 2.136 -1.273
O 0.088 2.551 -0.548

Structure: O=CC=C=CO